Calculated reaction enthalpies from bond strengths (isolated molecules, 298.15 K, bond dissociation enthalpies in kJ/mol, ±2 kJ/mol)

COC(C)(O)OC(F)(F)F + methane, C → ethane, CC + CC(O)(O)OC(F)(F)F; broken C-O in COC(C)(O)OC(F)(F)F 374.2, C-H in methane, C 438.0; formed C-C in ethane, CC 376.5, O-H in CC(O)(O)OC(F)(F)F 470.6; ΔH 812.2 - 847.1 = -34.9 kJ/mol